Calculated conformers of O=C(O)[C@H]1NC(=O)[C@H]1c1ccncc1 (isolated molecules, atoms numbered as in the SMILES, hydrogens last, ±0.1 kcal/mol):

| conformer | shape | energy above the lowest (kcal/mol) |
| --- | --- | --- |
| 1 | O1-C2-O3-H15 -3°; O1-C2-C4-N5 -4°; C6-C8-C9-C10 23° | 0.00 |
| 2 | O1-C2-O3-H15 3°; O1-C2-C4-N5 160°; C6-C8-C9-C10 167° | 0.84 |
| 3 | O1-C2-O3-H15 -179°; O1-C2-C4-N5 165°; C6-C8-C9-C10 -14° | 2.96 |